## Enthalpies of isomers (calculated, isolated molecules, 298.15 K)

### C11H10F3NO (±0.3 kcal/mol)

{"isomer": "C=CC/C(=N/O)c1ccc(C(F)(F)F)cc1", "delta_h_relative_to_the_lowest_isomer_listed_kcal_per_mol": 2.3}
{"isomer": "C=CC/C(=N\\O)c1ccc(C(F)(F)F)cc1", "delta_h_relative_to_the_lowest_isomer_listed_kcal_per_mol": 0.0}

### C3H7B2N3O4 (±0.5 kcal/mol)

{"isomer": "Cc1nnc(B(O)O)n1B(O)O", "delta_h_relative_to_the_lowest_isomer_listed_kcal_per_mol": 0.0}
{"isomer": "COB(O)n1cc(B(O)O)nn1", "delta_h_relative_to_the_lowest_isomer_listed_kcal_per_mol": 30.7}

### C9H12O3S2 (±0.6 kcal/mol)

{"isomer": "CC(=O)O[C@@H](Cc1cccs1)[S@@](C)=O", "delta_h_relative_to_the_lowest_isomer_listed_kcal_per_mol": 0.0}
{"isomer": "C[S@@](=O)[C@@H](c1ccccc1)S(C)(=O)=O", "delta_h_relative_to_the_lowest_isomer_listed_kcal_per_mol": 10.1}

### C4H7NO2S (±0.18 kcal/mol)

{"isomer": "C[S@@](=O)[C@@H]1CC(=O)N1", "delta_h_relative_to_the_lowest_isomer_listed_kcal_per_mol": 0.2}
{"isomer": "C[S@@](=O)[C@H]1CC(=O)N1", "delta_h_relative_to_the_lowest_isomer_listed_kcal_per_mol": 0.0}

### C7H4N2OS (±0.5 kcal/mol)

{"isomer": "O=Cc1nc2cnccc2s1", "delta_h_relative_to_the_lowest_isomer_listed_kcal_per_mol": 0.0}
{"isomer": "O=Cc1cccc2snnc12", "delta_h_relative_to_the_lowest_isomer_listed_kcal_per_mol": 15.9}

### C13H19N3O2 (±0.3 kcal/mol)

{"isomer": "CC(=O)N[C@@]1(C)CNCN[C@H]1Oc1ccccc1", "delta_h_relative_to_the_lowest_isomer_listed_kcal_per_mol": 0.0}
{"isomer": "CC(=O)N[C@@]1(C)CNCN[C@@H]1Oc1ccccc1", "delta_h_relative_to_the_lowest_isomer_listed_kcal_per_mol": 1.3}